# Calculated bond lengths and angles (isolated molecules, atoms numbered as in the SMILES, hydrogens last)

## CSCC(=O)CCc1ccccc1

bond: length (Å)
C1-S2: 1.802
S2-C3: 1.809
C3-C4: 1.511
C4=O5: 1.212
C4-C6: 1.513
C6-C7: 1.527
C7-C8: 1.507
C8:C9: 1.394
C9:C10: 1.392
C10:C11: 1.390
C11:C12: 1.392
C12:C13: 1.390
C13:C8: 1.396
C1-H14: 1.088
C1-H15: 1.087
C1-H16: 1.087
C3-H17: 1.088
C3-H18: 1.091
C6-H19: 1.090
C6-H20: 1.095
C7-H21: 1.089
C7-H22: 1.091
C9-H23: 1.082
C10-H24: 1.081
C11-H25: 1.081
C12-H26: 1.081
C13-H27: 1.083

angle: value (degrees)
C1-S2-C3: 99.7
S2-C3-C4: 110.5
C3-C4-O5: 120.7
C3-C4-C6: 117.2
O5-C4-C6: 122.1
C4-C6-C7: 112.4
C6-C7-C8: 111.8
C7-C8-C9: 121.1
C7-C8-C13: 120.3
C9-C8-C13: 118.6
C8-C9-C10: 120.8
C9-C10-C11: 120.2
C10-C11-C12: 119.6
C11-C12-C13: 120.1

## C1CC1[C@H]1CC[C@@H](C2CC2)CC1

bond: length (Å)
C1-C2: 1.507
C2-C3: 1.501
C3-C4: 1.505
C4-C5: 1.527
C5-C6: 1.526
C6-C7: 1.531
C7-C8: 1.511
C8-C9: 1.501
C9-C10: 1.507
C7-C11: 1.531
C11-C12: 1.526
C3-C1: 1.501
C12-C4: 1.527
C10-C8: 1.501
C1-H13: 1.079
C1-H14: 1.081
C2-H15: 1.079
C2-H16: 1.081
C3-H17: 1.084
C4-H18: 1.099
C5-H19: 1.095
C5-H20: 1.092
C6-H21: 1.094
C6-H22: 1.092
C7-H23: 1.095
C8-H24: 1.082
C9-H25: 1.079
C9-H26: 1.081
C10-H27: 1.079
C10-H28: 1.081
C11-H29: 1.094
C11-H30: 1.092
C12-H31: 1.092
C12-H32: 1.095

angle: value (degrees)
C2-C1-C3: 59.9
C1-C2-C3: 59.9
C2-C3-C4: 119.6
C2-C3-C1: 60.3
C4-C3-C1: 119.5
C3-C4-C5: 111.5
C3-C4-C12: 111.6
C5-C4-C12: 110.1
C4-C5-C6: 111.5
C5-C6-C7: 112.3
C6-C7-C8: 112.0
C6-C7-C11: 110.1
C8-C7-C11: 111.9
C7-C8-C9: 118.7